Calculated bond lengths and angles (gas phase, atoms numbered as in the SMILES, hydrogens last):

C#CC(=O)[C@]1(Cl)NCC[C@@H]1[C@@](N)(F)CCO

{"bond": "C1#C2", "length_angstrom": 1.205}
{"bond": "C2-C3", "length_angstrom": 1.449}
{"bond": "C3=O4", "length_angstrom": 1.208}
{"bond": "C3-C5", "length_angstrom": 1.528}
{"bond": "C5-Cl6", "length_angstrom": 1.906}
{"bond": "C5-N7", "length_angstrom": 1.386}
{"bond": "N7-C8", "length_angstrom": 1.460}
{"bond": "C8-C9", "length_angstrom": 1.543}
{"bond": "C9-C10", "length_angstrom": 1.541}
{"bond": "C10-C11", "length_angstrom": 1.536}
{"bond": "C11-N12", "length_angstrom": 1.413}
{"bond": "C11-F13", "length_angstrom": 1.437}
{"bond": "C11-C14", "length_angstrom": 1.524}
{"bond": "C14-C15", "length_angstrom": 1.522}
{"bond": "C15-O16", "length_angstrom": 1.421}
{"bond": "C10-C5", "length_angstrom": 1.532}

{"angle": "C1-C2-C3", "value_degrees": 178.3}
{"angle": "C2-C3-O4", "value_degrees": 122.2}
{"angle": "C2-C3-C5", "value_degrees": 117.5}
{"angle": "O4-C3-C5", "value_degrees": 120.3}
{"angle": "C3-C5-Cl6", "value_degrees": 101.4}
{"angle": "C3-C5-N7", "value_degrees": 113.0}
{"angle": "C3-C5-C10", "value_degrees": 121.1}
{"angle": "Cl6-C5-N7", "value_degrees": 111.9}
{"angle": "Cl6-C5-C10", "value_degrees": 105.5}
{"angle": "N7-C5-C10", "value_degrees": 103.8}
{"angle": "C5-N7-C8", "value_degrees": 109.1}
{"angle": "N7-C8-C9", "value_degrees": 103.5}
{"angle": "C8-C9-C10", "value_degrees": 105.5}
{"angle": "C9-C10-C11", "value_degrees": 112.3}

C#C/C(C#Cc1[nH]c(C#CCB(O)O)nc1Cl)=N/O

{"bond": "C1#C2", "length_angstrom": 1.205}
{"bond": "C2-C3", "length_angstrom": 1.430}
{"bond": "C3-C4", "length_angstrom": 1.424}
{"bond": "C4#C5", "length_angstrom": 1.211}
{"bond": "C5-C6", "length_angstrom": 1.403}
{"bond": "C6:N7", "length_angstrom": 1.378}
{"bond": "N7:C8", "length_angstrom": 1.357}
{"bond": "C8-C9", "length_angstrom": 1.416}
{"bond": "C9#C10", "length_angstrom": 1.209}
{"bond": "C10-C11", "length_angstrom": 1.453}
{"bond": "C11-B12", "length_angstrom": 1.590}
{"bond": "B12-O13", "length_angstrom": 1.358}
{"bond": "B12-O14", "length_angstrom": 1.356}
{"bond": "C8:N15", "length_angstrom": 1.326}
{"bond": "N15:C16", "length_angstrom": 1.353}
{"bond": "C16-Cl17", "length_angstrom": 1.699}
{"bond": "C3=N18", "length_angstrom": 1.295}
{"bond": "N18-O19", "length_angstrom": 1.381}
{"bond": "C16:C6", "length_angstrom": 1.382}

{"angle": "C1-C2-C3", "value_degrees": 177.4}
{"angle": "C2-C3-C4", "value_degrees": 118.7}
{"angle": "C2-C3-N18", "value_degrees": 117.2}
{"angle": "C4-C3-N18", "value_degrees": 124.1}
{"angle": "C3-C4-C5", "value_degrees": 178.9}
{"angle": "C4-C5-C6", "value_degrees": 179.7}
{"angle": "C5-C6-N7", "value_degrees": 124.0}
{"angle": "C5-C6-C16", "value_degrees": 132.1}
{"angle": "N7-C6-C16", "value_degrees": 103.9}
{"angle": "C6-N7-C8", "value_degrees": 107.7}
{"angle": "N7-C8-C9", "value_degrees": 122.7}
{"angle": "N7-C8-N15", "value_degrees": 111.5}
{"angle": "C9-C8-N15", "value_degrees": 125.8}
{"angle": "C8-C9-C10", "value_degrees": 178.5}